## Computed geometry (isolated molecules, Å, at the energy minimum)

26
C12H10O4
C 0.230 -0.504 -0.023
C 1.383 -2.615 -0.242
H 2.447 2.157 -3.007
H -3.718 1.306 1.626
C -1.670 -0.289 1.611
O 1.891 0.554 -1.923
C -2.693 3.109 1.246
H 0.680 -4.208 1.009
O -1.725 0.981 1.174
C 2.753 1.122 -2.915
C 0.554 -3.174 0.722
O -2.414 -0.730 2.453
H 2.161 -3.194 -0.719
H -1.093 -2.815 2.068
C -0.436 -2.403 1.315
H 2.634 0.598 -3.860
H -2.578 1.782 2.880
C -2.748 1.766 1.805
C 1.221 -1.282 -0.615
C -2.670 4.227 0.802
H -2.646 5.212 0.406
C 2.136 -0.735 -1.653
H 3.790 1.052 -2.598
O 3.004 -1.375 -2.194
C -0.597 -1.070 0.943
H 0.104 0.528 -0.311
SMILES: C#CCOC(=O)c1cccc(C(=O)OC)c1